**Reaction energies, calculated (isolated molecules, 298.15 K, from a machine-learned potential, ±3 kJ/mol)**

| reaction | type | reaction enthalpy (kJ/mol) |
| --- | --- | --- |
| C#Cc1cc2cccc(C(N)=O)c2[nH]1 + chlorine (ClCl) ⇌ C#Cc1cc2c(Cl)ccc(C(N)=O)c2[nH]1 + hydrogen chloride (Cl) | chlorination of the aromatic ring | -125.2 |
| C#Cc1cc2cccc(C(N)=O)c2[nH]1 + methane (C) ⇌ C#Cc1cc2cccc(C)c2[nH]1 + formamide (NC=O) | exchange of groups with methane | 51.8 |
| CC(=O)OCC=CC(N)=O + chlorine (ClCl) ⇌ CC(=O)OC(Cl)C=CC(N)=O + hydrogen chloride (Cl) | chlorination of a saturated carbon | -120.0 |
| CC(=O)OCC=CC(N)=O + chlorine (ClCl) ⇌ NC(=O)C=CCOC(=O)CCl + hydrogen chloride (Cl) | chlorination of a saturated carbon | -95.9 |
| CC(C)(C)c1cccc2cc(C#N)[nH]c12 + nitric acid (O[N+](=O)[O-]) ⇌ CC(C)(C)c1cc([N+](=O)[O-])cc2cc(C#N)[nH]c12 + water (O) | nitration of the aromatic ring with nitric acid | -131.5 |
| CC(C)(C)c1cccc2cc(C#N)[nH]c12 + chlorine (ClCl) ⇌ CC(C)(CCl)c1cccc2cc(C#N)[nH]c12 + hydrogen chloride (Cl) | chlorination of a saturated carbon | -115.9 |
| CNC(=O)CCl + water (O) ⇌ CNC(=O)CO + hydrogen chloride (Cl) | exchange of chlorine for hydroxyl | 16.8 |
| CNC(=O)CCl + chlorine (ClCl) ⇌ CNC(=O)C(Cl)Cl + hydrogen chloride (Cl) | chlorination of a saturated carbon | -97.5 |
| NCOc1cccc(C(F)(F)F)c1 + chlorine (ClCl) ⇌ NC(Cl)Oc1cccc(C(F)(F)F)c1 + hydrogen chloride (Cl) | chlorination of a saturated carbon | -131.1 |
| NCOc1cccc(C(F)(F)F)c1 + chlorine (ClCl) ⇌ NCOc1cc(C(F)(F)F)ccc1Cl + hydrogen chloride (Cl) | chlorination of the aromatic ring | -115.0 |
| Cc1cc(N)no1 + nitric acid (O[N+](=O)[O-]) ⇌ Cc1onc(N)c1[N+](=O)[O-] + water (O) | nitration of the aromatic ring with nitric acid | -122.1 |
| Cc1cc(N)no1 + chlorine (ClCl) ⇌ Cc1onc(N)c1Cl + hydrogen chloride (Cl) | chlorination of the aromatic ring | -110.7 |
| C#Cc1cccc2cc(C=O)[nH]c12 + chlorine (ClCl) ⇌ C#Cc1cc(Cl)cc2cc(C=O)[nH]c12 + hydrogen chloride (Cl) | chlorination of the aromatic ring | -118.7 |
| C#Cc1cccc2cc(C=O)[nH]c12 + methanol (CO) ⇌ C#Cc1cccc2cc(C(O)OC)[nH]c12 | addition of methanol to the carbonyl group | -30.4 |
| O=[N+]([O-])CNS(=O)(=O)c1cccc(Br)c1 + chlorine (ClCl) ⇌ O=[N+]([O-])CNS(=O)(=O)c1cccc(Br)c1Cl + hydrogen chloride (Cl) | chlorination of the aromatic ring | -102.1 |
| O=[N+]([O-])CNS(=O)(=O)c1cccc(Br)c1 + chlorine (ClCl) ⇌ O=[N+]([O-])CNS(=O)(=O)c1cc(Cl)cc(Br)c1 + hydrogen chloride (Cl) | chlorination of the aromatic ring | -115.3 |